One bond to hydrogen stretched or pressed: calculated positions (nm) and forces (kJ/mol/nm, ±9); atoms in the order of the SMILES, hydrogens last

| molecule | bond | relaxed length (nm) | length (nm) | force on H, away from its neighbour (kJ/mol/nm) | energy above the relaxed shape (kJ/mol) |
| --- | --- | --- | --- | --- | --- |
| C[Si](C)(C)[C@@H]1CC[C@H](F)C1 | C4–H17 | 0.1091 | 0.0959 | 6203 | 36.0 |
| CN(C)c1cccc([SiH3])c1 | C1–H12 | 0.1088 | 0.0958 | 6156 | 35.2 |
| CCC(=O)COS(=O)(=O)O | C5–H17 | 0.1091 | 0.1309 | -3797 | 50.8 |
| COC[C@@](O)(C#N)C(C)(C)C | C1–H12 | 0.1093 | 0.0962 | 6028 | 34.7 |
| CC(=O)O[C@@H]1C=CCC[C@H]1C(N)=O | C6–H18 | 0.1084 | 0.1408 | -4527 | 99.9 |
| O=C(O)[C@@H](O)/C=C/CCO | C9–H18 | 0.1087 | 0.1414 | -4309 | 95.4 |
| C=C(CC#N)CO/C=C\CC#N | C6–H18 | 0.1088 | 0.1414 | -4299 | 95.2 |

C[Si](C)(C)[C@@H]1CC[C@H](F)C1

27
positions, forces
C 0.1451 0.1148 -0.1249 10 -11 -19
Si 0.0089 -0.0130 -0.1311 32 -76 -83
C 0.0751 -0.1717 -0.2049 29 16 2
C -0.1325 0.0512 -0.2353 2245 -4920 -2367
C -0.0530 -0.0472 0.0427 -4 -2 26
C -0.1175 0.0756 0.1114 50 14 -17
C -0.0881 0.0552 0.2600 -11 -25 5
C 0.0531 0.0011 0.2591 22 -19 -13
F 0.1404 0.1078 0.2331 -1 5 -1
C 0.0578 -0.0950 0.1410 -40 26 26
H 0.2287 0.0817 -0.0632 -8 4 -2
H 0.1832 0.1343 -0.2253 -5 -6 18
H 0.1097 0.2093 -0.0838 -3 17 9
H -0.0033 -0.2471 -0.2130 -9 -5 0
H 0.1156 -0.1547 -0.3048 -15 -2 19
H 0.1552 -0.2133 -0.1435 6 -5 -3
H -0.1697 0.1310 -0.1972 -2389 5163 2473
H -0.2127 -0.0224 -0.2431 71 -75 -35
H -0.0992 0.0751 -0.3364 42 -103 -26
H -0.1289 -0.1258 0.0361 -1 -6 -7
H -0.2238 0.0833 0.0898 -24 8 -1
H -0.0703 0.1684 0.0784 -10 -15 11
H -0.0967 0.1453 0.3205 -6 12 5
H -0.1542 -0.0212 0.3016 6 9 -2
H 0.0857 -0.0429 0.3532 -10 6 -6
H 0.1583 -0.0942 0.0987 20 2 -8
H 0.0383 -0.1964 0.1756 3 -13 -2

CN(C)c1cccc([SiH3])c1

23
positions, forces
C -0.2097 0.1401 -0.0617 -1201 -3199 -4755
N -0.1822 0.0003 -0.0355 -17 -94 -19
C -0.2626 -0.0941 -0.1102 -9 -16 15
C -0.0511 -0.0353 -0.0067 -16 3 3
C -0.0084 -0.1688 -0.0149 -14 -17 -7
C 0.1216 -0.2040 0.0186 18 -39 3
C 0.2132 -0.1084 0.0604 8 29 2
C 0.1741 0.0256 0.0681 4 0 -2
Si 0.2928 0.1566 0.1262 15 -2 -23
C 0.0434 0.0607 0.0336 -29 -15 -12
H -0.3155 0.1511 -0.0837 -13 -40 -81
H -0.1905 0.1936 0.0154 1283 3397 4971
H -0.1521 0.1795 -0.1463 -26 -52 -103
H -0.2745 -0.1869 -0.0545 0 6 -8
H -0.2200 -0.1180 -0.2083 7 -3 -12
H -0.3616 -0.0516 -0.1245 14 -8 -4
H -0.0762 -0.2462 -0.0476 13 14 0
H 0.1515 -0.3077 0.0111 -11 23 1
H 0.3144 -0.1378 0.0853 -5 -3 2
H 0.2449 0.2891 0.0816 4 -4 4
H 0.4277 0.1316 0.0713 -14 3 6
H 0.3033 0.1580 0.2736 -1 1 8
H 0.0149 0.1648 0.0382 -8 19 13

CCC(=O)COS(=O)(=O)O

18
positions, forces
C 0.0237 0.2198 -0.1725 38 9 27
C 0.0957 0.1351 -0.0692 23 8 -9
C 0.0044 0.0402 0.0035 169 -162 -71
O -0.1144 0.0329 -0.0203 -19 -15 19
C 0.0711 -0.0468 0.1082 2097 -1974 -1396
O -0.0197 -0.1246 0.1846 240 78 -148
S -0.0911 -0.2479 0.1128 -47 -40 -68
O -0.0194 -0.2736 -0.0071 -32 -46 -5
O -0.1103 -0.3469 0.2108 -3 -1 20
O -0.2304 -0.1874 0.0810 20 -26 20
H 0.0947 0.2842 -0.2241 -13 -5 3
H -0.0518 0.2822 -0.1255 -22 11 2
H -0.0261 0.1571 -0.2459 -8 -15 -22
H 0.1457 0.1971 0.0056 4 -4 -3
H 0.1746 0.0748 -0.1150 -24 17 13
H 0.1224 0.0166 0.1803 124 -114 -58
H 0.1594 -0.1232 0.0490 -2550 2251 1689
H -0.2139 -0.1026 0.0340 0 26 -12

COC[C@@](O)(C#N)C(C)(C)C

26
positions, forces
C 0.0549 -0.3191 0.1639 4285 -901 -3660
O 0.1015 -0.1948 0.1160 114 163 -110
C 0.0003 -0.1220 0.0504 -16 12 61
C 0.0647 0.0088 0.0043 3 -28 9
O 0.1325 0.0678 0.1130 2 4 16
C 0.1632 -0.0258 -0.1020 4 -5 -1
N 0.2381 -0.0535 -0.1856 -5 1 1
C -0.0363 0.1125 -0.0514 -30 -6 -1
C -0.1343 0.1542 0.0583 14 20 -15
C -0.1134 0.0535 -0.1696 29 20 5
C 0.0410 0.2359 -0.0978 26 15 6
H -0.0177 -0.3069 0.2258 -4541 803 3882
H 0.1380 -0.3672 0.2146 59 -26 -81
H 0.0212 -0.3823 0.0814 96 -28 -54
H -0.0385 -0.1781 -0.0349 -5 -18 -18
H -0.0814 -0.1001 0.1198 17 11 -32
H 0.1778 -0.0039 0.1588 -6 -1 -11
H -0.2001 0.0727 0.0881 -10 -8 3
H -0.1973 0.2347 0.0203 7 -9 5
H -0.0814 0.1904 0.1462 -4 -1 -1
H -0.1768 -0.0298 -0.1394 -12 -17 7
H -0.1782 0.1305 -0.2115 -2 1 -6
H -0.0462 0.0195 -0.2484 -5 2 5
H 0.1101 0.2115 -0.1785 -6 4 7
H 0.0978 0.2792 -0.0157 -9 -5 -14
H -0.0292 0.3106 -0.1347 -5 0 -3

CC(=O)O[C@@H]1C=CCC[C@H]1C(N)=O

26
positions, forces
C -0.3526 -0.1298 0.0087 -8 24 19
C -0.2087 -0.1175 0.0488 -12 15 -17
O -0.1414 -0.2085 0.0918 24 -19 12
O -0.1623 0.0064 0.0286 24 -16 -19
C -0.0222 0.0261 0.0625 -272 37 296
C -0.0038 0.1719 0.0882 -2041 1506 2884
C 0.0831 0.2481 0.0218 -195 254 338
C 0.1649 0.1983 -0.0932 -28 -103 -61
C 0.1030 0.0731 -0.1536 10 -29 -17
C 0.0679 -0.0312 -0.0482 49 71 -42
C 0.1921 -0.0982 0.0105 12 -3 38
N 0.1644 -0.2004 0.0952 3 10 -14
O 0.3055 -0.0641 -0.0176 -10 -2 -5
H -0.4079 -0.0407 0.0373 4 -12 -2
H -0.3952 -0.2184 0.0543 -1 -2 -2
H -0.3577 -0.1393 -0.0996 5 1 -5
H -0.0053 -0.0284 0.1553 9 9 -20
H -0.0797 0.2255 0.1940 2438 -1738 -3396
H 0.0956 0.3514 0.0520 12 -36 -20
H 0.1718 0.2765 -0.1689 -14 13 9
H 0.2666 0.1770 -0.0601 6 -1 18
H 0.1708 0.0288 -0.2264 -3 7 2
H 0.0109 0.1005 -0.2055 7 4 -1
H 0.0114 -0.1119 -0.0953 -11 13 14
H 0.0696 -0.2309 0.1102 4 -5 -5
H 0.2414 -0.2520 0.1335 -9 2 -2

O=C(O)[C@@H](O)/C=C/CCO

20
positions, forces
O 0.2470 -0.1396 -0.2348 17 -53 -22
C 0.2146 -0.0331 -0.1892 -17 70 19
O 0.3011 0.0609 -0.1494 -20 -13 -6
C 0.0700 0.0087 -0.1703 8 8 -21
O -0.0137 -0.0876 -0.2277 11 -33 0
C 0.0425 0.0303 -0.0236 19 37 14
C -0.0414 -0.0452 0.0471 -99 -17 -30
C -0.0728 -0.0224 0.1915 -39 101 313
C -0.2150 0.0302 0.2087 -625 636 3279
O -0.2322 0.1572 0.1486 -75 -187 398
H 0.3898 0.0254 -0.1638 15 -1 4
H 0.0575 0.1040 -0.2227 4 -11 12
H 0.0432 -0.1605 -0.2553 -13 17 1
H 0.0966 0.1117 0.0231 0 2 1
H -0.0942 -0.1250 -0.0038 -1 -5 -8
H -0.0635 -0.1161 0.2470 -6 12 -6
H -0.0031 0.0496 0.2347 -3 -21 -8
H -0.2443 0.0477 0.3459 870 -559 -4183
H -0.2864 -0.0421 0.1679 -95 73 294
H -0.2025 0.1502 0.0575 50 -56 -50

C=C(CC#N)CO/C=C\CC#N

22
positions, forces
C -0.1687 0.1559 0.1497 -20 68 -65
C -0.0466 0.1160 0.1147 407 75 -14
C 0.0354 0.0158 0.1923 11 -8 12
C -0.0322 -0.0320 0.3124 -26 -24 23
N -0.0885 -0.0674 0.4070 14 12 -26
C 0.0205 0.1701 -0.0082 2976 1368 785
O 0.0578 0.0663 -0.0992 234 278 271
C -0.0463 0.0048 -0.1606 -94 5 -21
C -0.0281 -0.1096 -0.2262 12 21 11
C 0.1064 -0.1777 -0.2316 9 -7 22
C 0.1529 -0.2165 -0.0980 -15 10 -29
N 0.1875 -0.2451 0.0085 6 -10 14
H -0.2225 0.2275 0.0891 1 15 13
H -0.2171 0.1191 0.2391 -5 -23 -3
H 0.1306 0.0607 0.2215 -22 11 -20
H 0.0606 -0.0698 0.1295 1 4 3
H -0.0447 0.2419 -0.0584 233 134 29
H 0.1423 0.2341 0.0246 -3709 -1933 -995
H -0.1426 0.0540 -0.1541 -13 -1 -9
H -0.1121 -0.1546 -0.2766 -3 2 4
H 0.1818 -0.1116 -0.2746 5 6 -5
H 0.1018 -0.2670 -0.2933 0 -2 -1